**Conformers, computed (isolated molecules, atoms numbered as in the SMILES, hydrogens last, from a machine-learned potential, ±0.1 kcal/mol)**

**CONCNc1cc(/C=N/O)ncc1OC(F)(F)F**

| conformer | shape | energy above the lowest (kcal/mol) |
| --- | --- | --- |
| 1 | C1-O2-N3-C4 127°; O2-N3-C4-N5 56°; N3-C4-N5-C6 68°; C4-N5-C6-C7 18°; C7-C8-C9-N10 0° | 0.00 |
| 2 | C1-O2-N3-C4 -124°; O2-N3-C4-N5 -56°; N3-C4-N5-C6 -174°; C4-N5-C6-C7 16°; C7-C8-C9-N10 0° | 0.95 |
| 3 | C1-O2-N3-C4 -120°; O2-N3-C4-N5 -175°; N3-C4-N5-C6 -80°; C4-N5-C6-C7 15°; C7-C8-C9-N10 -1° | 2.69 |
| 4 | C1-O2-N3-C4 125°; O2-N3-C4-N5 53°; N3-C4-N5-C6 64°; C4-N5-C6-C7 -136°; C7-C8-C9-N10 -1° | 3.53 |
| 5 | C1-O2-N3-C4 130°; O2-N3-C4-N5 -72°; N3-C4-N5-C6 -64°; C4-N5-C6-C7 -12°; C7-C8-C9-N10 180° | 3.72 |

**C=Cc1nonc1[C@@](O)(NN)n1cnnn1**

| conformer | shape | energy above the lowest (kcal/mol) |
| --- | --- | --- |
| 1 | C1-C2-C3-N4 178°; N6-C7-C8-O9 123°; C7-C8-O9-H20 161°; C7-C8-N10-N11 -175°; C8-N10-N11-H22 -90° | 0.00 |
| 2 | C1-C2-C3-N4 -16°; N6-C7-C8-O9 -122°; C7-C8-O9-H20 90°; C7-C8-N10-N11 -71°; C8-N10-N11-H22 90° | 1.39 |
| 3 | C1-C2-C3-N4 -11°; N6-C7-C8-O9 -115°; C7-C8-O9-H20 -168°; C7-C8-N10-N11 60°; C8-N10-N11-H22 147° | 2.56 |
| 4 | C1-C2-C3-N4 19°; N6-C7-C8-O9 134°; C7-C8-O9-H20 -94°; C7-C8-N10-N11 -167°; C8-N10-N11-H22 31°; hydrogen bond O9-H···N16 2.05 Å | 3.02 |
| 5 | C1-C2-C3-N4 -16°; N6-C7-C8-O9 14°; C7-C8-O9-H20 -23°; C7-C8-N10-N11 -178°; C8-N10-N11-H22 -153°; hydrogen bond O9-H···N6 2.11 Å | 3.57 |

**O=C1C=CC=C[C@@H]1CCl**

| conformer | shape | energy above the lowest (kcal/mol) |
| --- | --- | --- |
| 1 | C6-C7-C8-Cl9 64° | 0.00 |
| 2 | C6-C7-C8-Cl9 -61° | 0.11 |
| 3 | C6-C7-C8-Cl9 146° | 3.27 |

16
O=C1C=CC=C[C@@H]1CCl conformer 1, 0.00 kcal/mol
O 0.30 0.01 2.45
C 0.16 0.34 1.28
C -0.46 1.61 0.91
C -0.62 1.95 -0.39
C -0.20 1.08 -1.47
C 0.37 -0.10 -1.23
C 0.62 -0.60 0.16
C -0.03 -1.96 0.41
Cl 0.68 -3.22 -0.63
H -0.77 2.26 1.72
H -1.08 2.90 -0.64
H -0.37 1.41 -2.49
H 0.68 -0.75 -2.04
H 1.69 -0.73 0.31
H -1.09 -1.93 0.19
H 0.13 -2.26 1.44

16
O=C1C=CC=C[C@@H]1CCl conformer 2, 0.11 kcal/mol
O -1.01 -1.51 1.66
C -0.23 -0.85 0.98
C 1.04 -0.35 1.51
C 1.87 0.37 0.74
C 1.57 0.68 -0.65
C 0.43 0.27 -1.22
C -0.58 -0.54 -0.47
C -1.97 0.09 -0.53
Cl -1.97 1.71 0.22
H 1.26 -0.58 2.54
H 2.80 0.73 1.15
H 2.28 1.27 -1.21
H 0.20 0.53 -2.25
H -0.68 -1.51 -0.96
H -2.31 0.21 -1.55
H -2.67 -0.52 0.04

16
O=C1C=CC=C[C@@H]1CCl conformer 3, 3.27 kcal/mol
O -1.65 0.50 1.59
C -1.02 -0.06 0.72
C -1.05 -1.52 0.54
C -0.03 -2.15 -0.08
C 1.08 -1.41 -0.67
C 1.06 -0.07 -0.72
C -0.14 0.71 -0.26
C 0.21 2.10 0.27
Cl -1.07 3.29 -0.10
H -1.83 -2.06 1.05
H -0.01 -3.23 -0.12
H 1.92 -1.96 -1.06
H 1.87 0.48 -1.17
H -0.77 0.84 -1.14
H 0.33 2.09 1.35
H 1.12 2.47 -0.20

**O=Cc1cccc(OCc2cccnc2)c1**

| conformer | shape | energy above the lowest (kcal/mol) |
| --- | --- | --- |
| 1 | O1-C2-C3-C4 -180°; C6-C7-O8-C9 -174°; C7-O8-C9-C10 70°; O8-C9-C10-C11 -133° | 0.00 |
| 2 | O1-C2-C3-C4 180°; C6-C7-O8-C9 -180°; C7-O8-C9-C10 73°; O8-C9-C10-C11 34° | 0.02 |
| 3 | O1-C2-C3-C4 -180°; C6-C7-O8-C9 -179°; C7-O8-C9-C10 179°; O8-C9-C10-C11 132° | 0.46 |
| 4 | O1-C2-C3-C4 -1°; C6-C7-O8-C9 -1°; C7-O8-C9-C10 73°; O8-C9-C10-C11 30° | 0.56 |

**CP(C)[C@@H]1CC[C@@H](C#N)OC1**

| conformer | shape | energy above the lowest (kcal/mol) |
| --- | --- | --- |
| 1 | C1-P2-C4-C5 -69°; P2 on C4 equatorial; C8 on C7 equatorial | 0.00 |
| 2 | C1-P2-C4-C5 -178°; P2 on C4 equatorial; C8 on C7 equatorial | 1.09 |
| 3 | C1-P2-C4-C5 -163° | 4.44 |
| 4 | C1-P2-C4-C5 82° | 4.44 |
| 5 | C1-P2-C4-C5 -43° | 4.80 |

**CC(=O)N(CCO)C(=O)C#Cc1[nH]c(F)cc1OC(F)(F)F**

| conformer | shape | energy above the lowest (kcal/mol) |
| --- | --- | --- |
| 1 | C1-C2-N4-C5 177°; C2-N4-C5-C6 90°; N4-C5-C6-O7 156°; C5-C6-O7-H30 75°; C2-N4-C8-O9 13°; hydrogen bond N13-H···O7 1.92 Å | 0.00 |
| 2 | C1-C2-N4-C5 -175°; C2-N4-C5-C6 -90°; N4-C5-C6-O7 53°; C5-C6-O7-H30 34°; C2-N4-C8-O9 -2°; hydrogen bond O7-H···O3 2.11 Å | 0.43 |
| 3 | C1-C2-N4-C5 -177°; C2-N4-C5-C6 -88°; N4-C5-C6-O7 -177°; C5-C6-O7-H30 178°; C2-N4-C8-O9 -4° | 1.33 |
| 4 | C1-C2-N4-C5 176°; C2-N4-C5-C6 82°; N4-C5-C6-O7 63°; C5-C6-O7-H30 -166°; C2-N4-C8-O9 -7° | 1.71 |
| 5 | C1-C2-N4-C5 179°; C2-N4-C5-C6 85°; N4-C5-C6-O7 -177°; C5-C6-O7-H30 73°; C2-N4-C8-O9 6° | 2.06 |